Conformers, calculated (isolated molecules, atoms numbered as in the SMILES, hydrogens last, ±0.004 eV)

**C#C[C@H]1CCNC[C@@H]1C(=O)Cc1ccc(OC(=O)C2CC2)nn1**

| conformer | shape | ΔE (eV) |
| --- | --- | --- |
| 1 | C7-C8-C9-O10 -123°; C8-C9-C11-C12 -102°; C9-C11-C12-C13 -62°; C14-C15-O16-C17 58°; C15-O16-C17-O18 -1°; C2 on C3 axial; C9 on C8 axial | 0.000 |
| 2 | C7-C8-C9-O10 94°; C8-C9-C11-C12 161°; C9-C11-C12-C13 64°; C14-C15-O16-C17 60°; C15-O16-C17-O18 -1°; C2 on C3 equatorial; C9 on C8 equatorial | 0.033 |
| 3 | C7-C8-C9-O10 -105°; C8-C9-C11-C12 -144°; C9-C11-C12-C13 -72°; C14-C15-O16-C17 -67°; C15-O16-C17-O18 2°; C2 on C3 axial; C9 on C8 axial | 0.041 |
| 4 | C7-C8-C9-O10 -71°; C8-C9-C11-C12 -67°; C9-C11-C12-C13 -77°; C14-C15-O16-C17 -53°; C15-O16-C17-O18 0°; C2 on C3 axial; C9 on C8 axial | 0.061 |
| 5 | C7-C8-C9-O10 66°; C8-C9-C11-C12 45°; C9-C11-C12-C13 -133°; C14-C15-O16-C17 100°; C15-O16-C17-O18 -6°; C2 on C3 equatorial; C9 on C8 equatorial | 0.072 |

**C#C[C@H]1CCNC[C@@H]1N[C@](C=C)(/C=N/O)c1nnsn1**

| conformer | shape | ΔE (eV) |
| --- | --- | --- |
| 1 | C7-C8-N9-C10 71°; C8-N9-C10-C11 37°; N9-C10-C11-C12 101°; N9-C10-C13-N14 129°; C13-N14-O15-H36 -177°; C2 on C3 equatorial; N9 on C8 equatorial; hydrogen bond N9-H···N20 2.21 Å | 0.000 |
| 2 | C7-C8-N9-C10 161°; C8-N9-C10-C11 -35°; N9-C10-C11-C12 -110°; N9-C10-C13-N14 -121°; C13-N14-O15-H36 180°; C2 on C3 equatorial; N9 on C8 equatorial | 0.025 |
| 3 | C7-C8-N9-C10 70°; C8-N9-C10-C11 38°; N9-C10-C11-C12 98°; N9-C10-C13-N14 131°; C13-N14-O15-H36 -180°; C2 on C3 equatorial; N9 on C8 equatorial; hydrogen bond N9-H···N17 2.21 Å | 0.026 |
| 4 | C7-C8-N9-C10 101°; C8-N9-C10-C11 -45°; N9-C10-C11-C12 -106°; N9-C10-C13-N14 22°; C13-N14-O15-H36 177°; C2 on C3 equatorial; N9 on C8 equatorial | 0.048 |
| 5 | C7-C8-N9-C10 71°; C8-N9-C10-C11 35°; N9-C10-C11-C12 -115°; N9-C10-C13-N14 -4°; C13-N14-O15-H36 -180°; C2 on C3 equatorial; N9 on C8 equatorial; hydrogen bond N9-H···N20 2.16 Å | 0.104 |

**C#C[C@H]1CCNC[C@@H]1N[C@](C=C)(/C=N\O)c1nnsn1**

| conformer | shape | ΔE (eV) |
| --- | --- | --- |
| 1 | C7-C8-N9-C10 82°; C8-N9-C10-C11 55°; N9-C10-C11-C12 23°; N9-C10-C13-N14 -66°; C13-N14-O15-H36 -178°; C2 on C3 equatorial; N9 on C8 equatorial | 0.000 |
| 2 | C7-C8-N9-C10 100°; C8-N9-C10-C11 -179°; N9-C10-C11-C12 6°; N9-C10-C13-N14 -172°; C13-N14-O15-H36 176° | 0.151 |
| 3 | C7-C8-N9-C10 68°; C8-N9-C10-C11 -88°; N9-C10-C11-C12 -23°; N9-C10-C13-N14 -168°; C13-N14-O15-H36 178° | 0.152 |
| 4 | C7-C8-N9-C10 178°; C8-N9-C10-C11 -168°; N9-C10-C11-C12 115°; N9-C10-C13-N14 42°; C13-N14-O15-H36 -14°; hydrogen bond O15-H···N9 1.81 Å | 0.170 |
| 5 | C7-C8-N9-C10 140°; C8-N9-C10-C11 62°; N9-C10-C11-C12 -114°; N9-C10-C13-N14 -164°; C13-N14-O15-H36 178° | 0.200 |